Heats of reaction, computed (isolated molecules, 298.15 K, from a machine-learned potential, ±0.6 kcal/mol)

| reaction | type | reaction enthalpy (kcal/mol) |
| --- | --- | --- |
| C#CCC=CB(O)O + [H][H] -> C=CCC=CB(O)O | hydrogenation of the C#C bond to C=C | -40.8 |
| [O-][N+]#CC1CO1 + O -> [O-][N+]#CC(O)CO | opening of the epoxide with water | -23.4 |
| FC(F)c1ccnnc1 + C -> Cc1ccnnc1 + FCF | exchange of groups with methane | 2.7 |
| C#CCSCO + C -> C#C + CCSCO | exchange of groups with methane | 5.6 |
| Cc1ccnc(Cl)c1 + ClCl -> Cc1cc(Cl)ncc1Cl + Cl | chlorination of the aromatic ring | -28.8 |
| COc1cnnnc1F + ClCl -> COc1c(F)nnnc1Cl + Cl | chlorination of the aromatic ring | -25.5 |